**Calculated reaction enthalpies from bond strengths (gas phase, 298.15 K, bond dissociation enthalpies in kJ/mol, machine-learned potential, ±2 kJ/mol)**

CS(=O)C(O)(O)CC(F)(F)F + methane (C) → dimethyl sulfoxide (CS(C)=O) + OC(O)CC(F)(F)F: ΔH 28.1 kJ/mol
  broken: S-C in CS(=O)C(O)(O)CC(F)(F)F 211.6, C-H in methane (C) 438.0
  formed: S-C in dimethyl sulfoxide (CS(C)=O) 227.0, C-H in OC(O)CC(F)(F)F 394.5

O=C(O)CC=CC1CO1 + hydrogen sulfide (S) → O=C(O)CS + vinyloxirane (C=CC1CO1): ΔH 31.0 kJ/mol
  broken: C-C in O=C(O)CC=CC1CO1 407.4, S-H in hydrogen sulfide (S) 380.5
  formed: C-S in O=C(O)CS 287.3, C-H in vinyloxirane (C=CC1CO1) 469.6